## Computed bond dissociation enthalpies (isolated molecules, 298.15 K, some bonds left out, machine-learned potential, ±2 kJ/mol)

### CC(=O)NCN(C)c1ccccc1F

| bond | radicals formed | bond dissociation enthalpy (kJ/mol) |
| --- | --- | --- |
| C-N | [CH2]NC(C)=O + C[N]c1ccccc1F | 287.8 |
| C-N | CC(=O)NC[N]c1ccccc1F + [CH3] (methyl radical) | 303.7 |
| C-C | [CH3] (methyl radical) + CN(CN[C]=O)c1ccccc1F | 371.2 |
| C-N | CC([NH])=O + [CH2]N(C)c1ccccc1F | 377.5 |
| C-H | [CH2]N(CNC(C)=O)c1ccccc1F + [H] (hydrogen atom) | 382.4 |
| C-N | C[N]CNC(C)=O + Fc1[c]cccc1 | 404.4 |
| C-N | C[C]=O (acetyl radical) + CN(C[NH])c1ccccc1F | 407.4 |
| C-H | [CH2]C(=O)NCN(C)c1ccccc1F + [H] (hydrogen atom) | 411.9 |
| N-H | CC(=O)[N]CN(C)c1ccccc1F + [H] (hydrogen atom) | 458.5 |
| C-H | CC(=O)NCN(C)c1[c]cccc1F + [H] (hydrogen atom) | 471.1 |
| C-H | CC(=O)NCN(C)c1c[c]ccc1F + [H] (hydrogen atom) | 472.9 |
| C-H | CC(=O)NCN(C)c1cc[c]cc1F + [H] (hydrogen atom) | 476.9 |
| C-H | CC(=O)NCN(C)c1ccc[c]c1F + [H] (hydrogen atom) | 479.9 |
| C-F | CC(=O)NCN(C)c1[c]cccc1 + [F] (fluorine atom) | 512.2 |

### CC(=O)NCN(C)c1nc[nH]n1

| bond | radicals formed | bond dissociation enthalpy (kJ/mol) |
| --- | --- | --- |
| C-N | [CH2]NC(C)=O + C[N]c1nc[nH]n1 | 313.0 |
| C-N | CC(=O)NC[N]c1nc[nH]n1 + [CH3] (methyl radical) | 331.0 |
| C-C | [CH3] (methyl radical) + CN(CN[C]=O)c1nc[nH]n1 | 368.6 |
| N-H | CC(=O)NCN(C)C1=N[N]C=N1 + [H] (hydrogen atom) | 370.8 |
| C-N | CC([NH])=O + [CH2]N(C)c1nc[nH]n1 | 384.8 |
| C-H | CC(=O)N[CH]N(C)c1nc[nH]n1 + [H] (hydrogen atom) | 385.8 |
| C-H | [CH2]N(CNC(C)=O)c1nc[nH]n1 + [H] (hydrogen atom) | 390.6 |
| C-N | C[C]=O (acetyl radical) + CN(C[NH])c1nc[nH]n1 | 411.8 |
| C-H | [CH2]C(=O)NCN(C)c1nc[nH]n1 + [H] (hydrogen atom) | 412.0 |
| N-H | CC(=O)[N]CN(C)c1nc[nH]n1 + [H] (hydrogen atom) | 456.3 |
| C-N | C[N]CNC(C)=O + [c]1nc[nH]n1 | 456.3 |
| C-H | CC(=O)NCN(C)c1n[c][nH]n1 + [H] (hydrogen atom) | 493.8 |

### CC(=O)NCN(C)c1ncoc1S(C)(=O)=O

| bond | radicals formed | bond dissociation enthalpy (kJ/mol) |
| --- | --- | --- |
| C-N | [CH2]NC(C)=O + C[N]c1ncoc1S(C)(=O)=O | 298.2 |
| C-S | CC(=O)NCN(C)c1ncoc1[S](=O)=O + [CH3] (methyl radical) | 300.0 |
| C-N | CC(=O)NC[N]c1ncoc1S(C)(=O)=O + [CH3] (methyl radical) | 315.9 |
| C-S | CC(=O)NCN(C)c1[c]ocn1 + C[S](=O)=O | 333.7 |
| C-C | [CH3] (methyl radical) + CN(CN[C]=O)c1ncoc1S(C)(=O)=O | 372.6 |
| C-N | CC([NH])=O + [CH2]N(C)c1ncoc1S(C)(=O)=O | 389.8 |
| C-H | [CH2]N(CNC(C)=O)c1ncoc1S(C)(=O)=O + [H] (hydrogen atom) | 390.0 |
| C-H | CC(=O)N[CH]N(C)c1ncoc1S(C)(=O)=O + [H] (hydrogen atom) | 398.5 |
| C-H | [CH2]C(=O)NCN(C)c1ncoc1S(C)(=O)=O + [H] (hydrogen atom) | 410.9 |
| C-N | C[C]=O (acetyl radical) + CN(C[NH])c1ncoc1S(C)(=O)=O | 423.4 |
| C-H | [CH2]S(=O)(=O)c1ocnc1N(C)CNC(C)=O + [H] (hydrogen atom) | 429.7 |
| N-H | CC(=O)[N]CN(C)c1ncoc1S(C)(=O)=O + [H] (hydrogen atom) | 458.5 |
| C-N | C[N]CNC(C)=O + CS(=O)(=O)c1[c]nco1 | 458.8 |
| C-H | CC(=O)NCN(C)c1n[c]oc1S(C)(=O)=O + [H] (hydrogen atom) | 495.2 |

### CC(=O)NCOB(O)C1CCC1

| bond | radicals formed | bond dissociation enthalpy (kJ/mol) |
| --- | --- | --- |
| C-H | CC(=O)NCOB(O)[C]1CCC1 + [H] (hydrogen atom) | 382.4 |
| C-C | [CH3] (methyl radical) + O=[C]NCOB(O)C1CCC1 | 383.2 |
| C-H | [CH2]C(=O)NCOB(O)C1CCC1 + [H] (hydrogen atom) | 412.7 |
| C-H | CC(=O)NCOB(O)C1[CH]CC1 + [H] (hydrogen atom) | 413.0 |
| C-H | CC(=O)NCOB(O)C1C[CH]C1 + [H] (hydrogen atom) | 416.8 |
| C-H | CC(=O)N[CH]OB(O)C1CCC1 + [H] (hydrogen atom) | 416.8 |
| C-N | CC([NH])=O + [CH2]OB(O)C1CCC1 | 418.1 |
| C-N | C[C]=O (acetyl radical) + [NH]COB(O)C1CCC1 | 425.4 |
| C-B | CC(=O)NCO[B]O + [CH]1CCC1 | 444.3 |
| N-H | CC(=O)[N]COB(O)C1CCC1 + [H] (hydrogen atom) | 466.6 |
| O-H | CC(=O)NCOB([O])C1CCC1 + [H] (hydrogen atom) | 480.5 |
| B-O | CC(=O)NC[O] + O[B]C1CCC1 | 585.1 |
| B-O | CC(=O)NCO[B]C1CCC1 + [OH] (hydroxyl radical) | 632.3 |

### CC(=O)NCP(C)N(O)c1ccnnc1C

| bond | radicals formed | bond dissociation enthalpy (kJ/mol) |
| --- | --- | --- |
| N-O | CC(=O)NCP(C)[N]c1ccnnc1C + [OH] (hydroxyl radical) | 210.7 |
| N-P | C[P]CNC(C)=O + Cc1nnccc1[N]O | 242.6 |
| C-P | [CH2]NC(C)=O + C[P]N(O)c1ccnnc1C | 294.3 |
| C-P | CC(=O)NC[P]N(O)c1ccnnc1C + [CH3] (methyl radical) | 306.7 |
| O-H | CC(=O)NCP(C)N([O])c1ccnnc1C + [H] (hydrogen atom) | 328.1 |
| C-N | CC(=O)NCP(C)[N]O + Cc1[c]ccnn1 | 362.2 |
| C-H | [CH2]c1nnccc1N(O)P(C)CNC(C)=O + [H] (hydrogen atom) | 382.3 |
| C-C | [CH3] (methyl radical) + Cc1nnccc1N(O)P(C)CN[C]=O | 385.7 |
| C-H | CC(=O)N[CH]P(C)N(O)c1ccnnc1C + [H] (hydrogen atom) | 387.0 |
| C-C | CC(=O)NCP(C)N(O)c1[c]nncc1 + [CH3] (methyl radical) | 392.5 |
| C-N | CC([NH])=O + [CH2]P(C)N(O)c1ccnnc1C | 397.9 |
| C-H | [CH2]C(=O)NCP(C)N(O)c1ccnnc1C + [H] (hydrogen atom) | 414.4 |
| C-N | C[C]=O (acetyl radical) + Cc1nnccc1N(O)P(C)C[NH] | 414.8 |
| C-H | [CH2]P(CNC(C)=O)N(O)c1ccnnc1C + [H] (hydrogen atom) | 417.4 |
| N-H | CC(=O)[N]CP(C)N(O)c1ccnnc1C + [H] (hydrogen atom) | 439.3 |
| C-H | CC(=O)NCP(C)N(O)c1c[c]nnc1C + [H] (hydrogen atom) | 451.6 |
| C-H | CC(=O)NCP(C)N(O)c1[c]cnnc1C + [H] (hydrogen atom) | 456.0 |

### CC(=O)NCP(C)c1cc(CCl)c2c(P(C)C)ccc(Cl)c2c1C

| bond | radicals formed | bond dissociation enthalpy (kJ/mol) |
| --- | --- | --- |
| C-P | [CH2]NC(C)=O + C[P]c1cc(CCl)c2c(P(C)C)ccc(Cl)c2c1C | 267.2 |
| C-P | C[P]c1ccc(Cl)c2c(C)c(P(C)CNC(C)=O)cc(CCl)c12 + [CH3] (methyl radical) | 295.1 |
| C-Cl | [CH2]c1cc(P(C)CNC(C)=O)c(C)c2c(Cl)ccc(P(C)C)c12 + [Cl] (chlorine atom) | 295.2 |
| C-P | CC(=O)NC[P]c1cc(CCl)c2c(P(C)C)ccc(Cl)c2c1C + [CH3] (methyl radical) | 305.3 |
| C-P | CC(=O)NCP(C)c1cc(CCl)c2[c]ccc(Cl)c2c1C + C[P]C | 322.1 |
| C-H | [CH2]c1c(P(C)CNC(C)=O)cc(CCl)c2c(P(C)C)ccc(Cl)c12 + [H] (hydrogen atom) | 355.2 |
| C-P | C[P]CNC(C)=O + Cc1[c]cc(CCl)c2c(P(C)C)ccc(Cl)c12 | 360.9 |
| C-Cl | CC(=O)NCP(C)c1cc(CCl)c2c(P(C)C)cc[c]c2c1C + [Cl] (chlorine atom) | 367.1 |
| C-C | [CH3] (methyl radical) + Cc1c(P(C)CN[C]=O)cc(CCl)c2c(P(C)C)ccc(Cl)c12 | 369.5 |
| C-H | CC(=O)NCP(C)c1cc([CH]Cl)c2c(P(C)C)ccc(Cl)c2c1C + [H] (hydrogen atom) | 369.9 |
| C-H | CC(=O)N[CH]P(C)c1cc(CCl)c2c(P(C)C)ccc(Cl)c2c1C + [H] (hydrogen atom) | 381.0 |
| C-C | CC(=O)NCP(C)c1c[c]c2c(P(C)C)ccc(Cl)c2c1C + [CH2]Cl | 381.4 |
| C-N | CC([NH])=O + [CH2]P(C)c1cc(CCl)c2c(P(C)C)ccc(Cl)c2c1C | 383.9 |
| C-C | CC(=O)NCP(C)c1[c]c2c(Cl)ccc(P(C)C)c2c(CCl)c1 + [CH3] (methyl radical) | 394.4 |
| C-N | C[C]=O (acetyl radical) + Cc1c(P(C)C[NH])cc(CCl)c2c(P(C)C)ccc(Cl)c12 | 397.6 |
| C-H | [CH2]P(C)c1ccc(Cl)c2c(C)c(P(C)CNC(C)=O)cc(CCl)c12 + [H] (hydrogen atom) | 404.6 |
| C-H | [CH2]P(CNC(C)=O)c1cc(CCl)c2c(P(C)C)ccc(Cl)c2c1C + [H] (hydrogen atom) | 405.7 |
| C-H | [CH2]C(=O)NCP(C)c1cc(CCl)c2c(P(C)C)ccc(Cl)c2c1C + [H] (hydrogen atom) | 413.2 |
| N-H | CC(=O)[N]CP(C)c1cc(CCl)c2c(P(C)C)ccc(Cl)c2c1C + [H] (hydrogen atom) | 435.9 |
| C-H | CC(=O)NCP(C)c1cc(CCl)c2c(P(C)C)[c]cc(Cl)c2c1C + [H] (hydrogen atom) | 461.0 |
| C-H | CC(=O)NCP(C)c1[c]c(CCl)c2c(P(C)C)ccc(Cl)c2c1C + [H] (hydrogen atom) | 465.1 |
| C-H | CC(=O)NCP(C)c1cc(CCl)c2c(P(C)C)c[c]c(Cl)c2c1C + [H] (hydrogen atom) | 474.2 |

### CC(=O)NCSC1CCC1

| bond | radicals formed | bond dissociation enthalpy (kJ/mol) |
| --- | --- | --- |
| C-S | [CH2]NC(C)=O + [S]C1CCC1 | 286.4 |
| C-S | CC(=O)NC[S] + [CH]1CCC1 | 324.1 |
| C-C | [CH3] (methyl radical) + O=[C]NCSC1CCC1 | 370.4 |
| C-N | CC([NH])=O + [CH2]SC1CCC1 | 374.4 |
| C-H | CC(=O)N[CH]SC1CCC1 + [H] (hydrogen atom) | 385.1 |
| C-H | CC(=O)NCS[C]1CCC1 + [H] (hydrogen atom) | 392.8 |
| C-N | C[C]=O (acetyl radical) + [NH]CSC1CCC1 | 404.2 |
| C-H | [CH2]C(=O)NCSC1CCC1 + [H] (hydrogen atom) | 411.4 |
| C-H | CC(=O)NCSC1[CH]CC1 + [H] (hydrogen atom) | 418.0 |
| C-H | CC(=O)NCSC1C[CH]C1 + [H] (hydrogen atom) | 419.6 |
| N-H | CC(=O)[N]CSC1CCC1 + [H] (hydrogen atom) | 448.2 |